## Proton affinities, computed (isolated molecules, 298.15 K, machine-learned potential, ±0.02 eV)

### CC(=O)c1cccc(NC(=O)CS)c1

ion formed: atom | proton affinity (eV)
CC(=O)c1cccc(NC(=[OH+])CS)c1: O | 9.107
CC(=[OH+])c1cccc(NC(=O)CS)c1: O | 9.041

### C=C(C)CC=N

C=C(C)CC=[NH2+]: N | 9.611

### CC(C)c1cnccc1CN

CC(C)c1c[nH+]ccc1CN: N | 10.105
CC(C)c1cnccc1C[NH3+]: N | 9.403

### CCCC#CCOC(C)=O

CCCC#CCOC(C)=[OH+]: O | 8.806
CCCC#CC[OH+]C(C)=O: O | 7.921

### N=CC=Cc1ccc(N)cc1

Nc1ccc(C=CC=[NH2+])cc1: N | 10.418
N=CC=Cc1ccc([NH3+])cc1: N | 9.053

### CSCC(O)c1ccc(C(F)(F)F)cc1

C[SH+]CC(O)c1ccc(C(F)(F)F)cc1: S | 8.730
CSCC([OH2+])c1ccc(C(F)(F)F)cc1: O | 8.449